Enthalpies of isomers, computed (gas phase, 298.15 K, ±0.19 kcal/mol)

**C11H19NO**

| isomer | enthalpy above the lowest of these (kcal/mol) |
| --- | --- |
| CC#CC/N=C(/CC(C)(C)C)OC | 5.2 |
| CC#CC/N=C(\CC(C)(C)C)OC | 0.0 |

**C3H4Br2**

| isomer | enthalpy above the lowest of these (kcal/mol) |
| --- | --- |
| C/C(Br)=C\Br | 0.0 |
| C/C(Br)=C/Br | 0.5 |